# Reaction thermochemistry, calculated (gas phase, 298.15 K, machine-learned potential, ±2 kJ/mol)

reaction: ΔH (kJ/mol), Gibbs energy of reaction (kJ/mol)
BrC1C=CNC=C1 + Cl (hydrogen chloride) = ClC1CC(Br)C=CN1: -32.9, 14.0
BrC1C=CNC=C1 + O (water) = OC1CC(Br)C=CN1: -27.4, 22.8
BrC1C=CNC=C1 + Br (hydrogen bromide) = BrC1C=CNC(Br)C1: -42.8, 4.2
BrC1C=CNC=C1 + BrBr (bromine) = BrC1C=CNC(Br)C1Br: -77.9, -28.8
CS(=O)(=O)CC(=O)Cl + C (methane) = CC(=O)Cl (acetyl chloride) + CS(C)(=O)=O (dimethyl sulfone): -15.8, -24.0
CS(=O)(=O)CC(=O)Cl + ClCl (chlorine) = CS(=O)(=O)C(Cl)C(=O)Cl + Cl (hydrogen chloride): -90.6, -88.0
CS(=O)(=O)CC(=O)Cl + C (methane) = CCS(C)(=O)=O + O=CCl: 16.8, 7.8
CS(=O)(=O)CC(=O)Cl + O (water) = CS(=O)(=O)CC(=O)O + Cl (hydrogen chloride): -49.2, -45.9
CC(S)=CN + BrBr (bromine) = CC(S)(Br)C(N)Br: -104.7, -53.8
CC(S)=CN + [H][H] (hydrogen) = CC(S)CN: -90.8, -53.7
CC(S)=CN + Br (hydrogen bromide) = CC(S)(Br)CN: -45.2, 2.7
CC(S)=CN + Br (hydrogen bromide) = CC(S)C(N)Br: -65.4, -18.7
CC(C)C=CCN(C)C + [H][H] (hydrogen) = CC(C)CCCN(C)C: -114.2, -75.2
CC(C)C=CCN(C)C + Cl (hydrogen chloride) = CC(C)CC(Cl)CN(C)C: -55.3, -7.4
CC(C)C=CCN(C)C + BrBr (bromine) = CC(C)C(Br)C(Br)CN(C)C: -121.2, -69.4
CC(C)C=CCN(C)C + C (methane) = C=CCN(C)C + CC(C)C (isobutane): 20.2, 15.3